Conformers of NC(=O)[C@@H]1C[C@H](c2ccccc2)C(=O)O1, computed (gas phase, atoms numbered as in the SMILES, hydrogens last, machine-learned potential, ±0.4 kJ/mol):

conformer: shape | ΔE (kJ/mol)
1: H16-N1-C2-O3 179°; N1-C2-C4-C5 127°; C5-C6-C7-C8 179° | 0.0
2: H16-N1-C2-O3 -175°; N1-C2-C4-C5 113°; C5-C6-C7-C8 98° | 1.6
3: H16-N1-C2-O3 -2°; N1-C2-C4-C5 112°; C5-C6-C7-C8 8° | 3.0
4: H16-N1-C2-O3 6°; N1-C2-C4-C5 129°; C5-C6-C7-C8 48° | 4.0